## Calculated isomers (gas phase, 298.15 K)

### C5H13ClN4 (±0.2 kcal/mol)

isomer	ΔH relative to the lowest isomer listed (kcal/mol)
NN[C@@H]1CCN[C@@H]1NCCl	1.1
NN[C@@H]1CCN[C@H]1NCCl	0.0

### C11H17NO (±0.6 kcal/mol)

isomer	ΔH relative to the lowest isomer listed (kcal/mol)
C#CN1CC[C@@H](C(C)(C)C)CC1=O	21.5
O=C1C[C@@H](C2CC2)CCN1C1CC1	19.0
CN(C)c1cccc(CCCO)c1	0.0

### C9H9N (±0.5 kcal/mol)

isomer	ΔH relative to the lowest isomer listed (kcal/mol)
C#C[C@@H]1CCC=C[C@H]1C#N	61.8
C#C[C@@H](C)c1cccnc1	50.7
C1=C[C@@H](c2ccncc2)C1	46.6
C#Cc1cccc(CC)n1	46.5
N#CC1=C[C@@H]2C=CC[C@H]1C2	35.1
C=Cc1cccnc1C=C	34.9
Cc1ccc(CC#N)cc1	10.1
Cc1cc2ccccc2[nH]1	0.0